Computed interaction energies (isolated molecules, molecules kept rigid in the shapes that they have in contact, zero with the same shapes far apart, ±0.4 kJ/mol):

**ammonia (N) and bromine (BrBr), N···Br**

distance (Å),interaction energy (kJ/mol)
2.18,-9.6
2.38,-28.3
2.58,-32.4
2.78,-30.3
2.98,-26.0
3.28,-19.2
3.58,-13.6
4.08,-7.6
4.58,-4.5
5.58,-1.5
6.58,-0.4
8.58,-0.1

**NC[C@@H](Cl)C=O and chloroform (ClC(Cl)Cl), C···Cl**

distance (Å),interaction energy (kJ/mol)
3.34,-10.5
3.54,-22.1
3.74,-24.7
3.94,-23.2
4.14,-20.3
4.44,-15.5
4.74,-11.4
5.24,-6.8
5.74,-4.1
6.74,-1.7
7.74,-0.8
9.74,-0.2

**BCC(C)C and chloroform (ClC(Cl)Cl), B···Cl**

distance (Å),interaction energy (kJ/mol)
2.37,-8.3
2.57,-18.1
2.77,-20.4
2.97,-19.1
3.17,-16.5
3.47,-12.2
3.77,-8.7
4.27,-4.7
4.77,-2.6
5.77,-0.8
6.77,-0.3
8.77,-0.1

**[SiH3][C@@H]1CCCO1 and 2-pyridone (O=c1cccc[nH]1), O···H**

distance (Å),interaction energy (kJ/mol)
1.43,-17.3
1.63,-42.6
1.83,-48.0
2.03,-45.2
2.23,-39.5
2.53,-30.4
2.83,-22.8
3.33,-14.2
3.83,-9.1
4.83,-4.2
5.83,-2.3
7.83,-0.9

**acetylene (C#C) and bromomethane (CBr), C···Br**

distance (Å),interaction energy (kJ/mol)
3.35,-4.3
3.55,-8.7
3.75,-9.7
3.95,-9.2
4.15,-8.0
4.45,-6.2
4.75,-4.6
5.25,-2.8
5.75,-1.7
6.75,-0.7
7.75,-0.4
9.75,-0.1

**hydrogen sulfide (S) and ethylene oxide (C1CO1), S···O**

distance (Å),interaction energy (kJ/mol)
2.99,-5.3
3.19,-14.0
3.39,-16.0
3.59,-14.9
3.79,-12.9
4.09,-9.6
4.39,-6.9
4.89,-3.9
5.39,-2.3
6.39,-0.9
7.39,-0.5
9.39,-0.2